**Conformers (calculated, isolated molecules, atoms numbered as in the SMILES, hydrogens last, ±0.1 kcal/mol)**

**C=C([C@H]1CO1)C(F)(F)F**

{"conformer": "1", "shape": "C1-C2-C3-C4 -71°; C1-C2-C6-F7 1°", "delta_e_kcal_per_mol": 0.00}
{"conformer": "2", "shape": "C1-C2-C3-C4 32°; C1-C2-C6-F7 -123°", "delta_e_kcal_per_mol": 2.52}

**OB(O)C=C=Cc1ccco1**

{"conformer": "1", "shape": "H12-O1-B2-O3 179°; O1-B2-O3-H13 -1°; O1-B2-C4-C5 0°; C5-C6-C7-C8 178°", "delta_e_kcal_per_mol": 0.00}
{"conformer": "2", "shape": "H12-O1-B2-O3 0°; O1-B2-O3-H13 180°; O1-B2-C4-C5 -180°; C5-C6-C7-C8 -1°", "delta_e_kcal_per_mol": 0.35}
{"conformer": "3", "shape": "H12-O1-B2-O3 -180°; O1-B2-O3-H13 180°; O1-B2-C4-C5 180°; C5-C6-C7-C8 179°", "delta_e_kcal_per_mol": 2.31}
{"conformer": "4", "shape": "H12-O1-B2-O3 1°; O1-B2-O3-H13 0°; O1-B2-C4-C5 2°; C5-C6-C7-C8 -180°", "delta_e_kcal_per_mol": 4.62}

**CC#CCN(C)C(=O)CC**

{"conformer": "1", "shape": "C3-C4-N5-C6 76°; C4-N5-C7-O8 167°; N5-C7-C9-C10 -178°", "delta_e_kcal_per_mol": 0.00}
{"conformer": "2", "shape": "C3-C4-N5-C6 -63°; C4-N5-C7-O8 9°; N5-C7-C9-C10 -178°", "delta_e_kcal_per_mol": 0.20}
{"conformer": "3", "shape": "C3-C4-N5-C6 -64°; C4-N5-C7-O8 8°; N5-C7-C9-C10 -178°", "delta_e_kcal_per_mol": 0.22}
{"conformer": "4", "shape": "C3-C4-N5-C6 -77°; C4-N5-C7-O8 -167°; N5-C7-C9-C10 80°", "delta_e_kcal_per_mol": 1.06}
{"conformer": "5", "shape": "C3-C4-N5-C6 -67°; C4-N5-C7-O8 -168°; N5-C7-C9-C10 -86°", "delta_e_kcal_per_mol": 1.11}

**CC#C/C=C/C1CC1**

{"conformer": "1", "shape": "C4-C5-C6-C7 90°", "delta_e_kcal_per_mol": 0.00}
{"conformer": "2", "shape": "C4-C5-C6-C7 35°", "delta_e_kcal_per_mol": 0.50}

**CC#C/C=C\C1CC1**

{"conformer": "1", "shape": "C4-C5-C6-C7 -145°", "delta_e_kcal_per_mol": 0.00}
{"conformer": "2", "shape": "C4-C5-C6-C7 36°", "delta_e_kcal_per_mol": 2.22}

**C=C(CO/C=C/[S@](C)=O)OC(F)(F)F**

{"conformer": "1", "shape": "C1-C2-C3-O4 5°; C2-C3-O4-C5 -178°; C3-O4-C5-C6 -1°; C5-C6-S7-C8 117°; C1-C2-O10-C11 124°", "delta_e_kcal_per_mol": 0.00}
{"conformer": "2", "shape": "C1-C2-C3-O4 -116°; C2-C3-O4-C5 -90°; C3-O4-C5-C6 171°; C5-C6-S7-C8 115°; C1-C2-O10-C11 7°", "delta_e_kcal_per_mol": 0.09}
{"conformer": "3", "shape": "C1-C2-C3-O4 8°; C2-C3-O4-C5 80°; C3-O4-C5-C6 -4°; C5-C6-S7-C8 118°; C1-C2-O10-C11 124°", "delta_e_kcal_per_mol": 0.37}
{"conformer": "4", "shape": "C1-C2-C3-O4 -113°; C2-C3-O4-C5 -168°; C3-O4-C5-C6 -173°; C5-C6-S7-C8 116°; C1-C2-O10-C11 7°", "delta_e_kcal_per_mol": 0.60}
{"conformer": "5", "shape": "C1-C2-C3-O4 113°; C2-C3-O4-C5 178°; C3-O4-C5-C6 -179°; C5-C6-S7-C8 118°; C1-C2-O10-C11 -7°", "delta_e_kcal_per_mol": 0.75}